## Conformers (computed, gas phase, atoms numbered as in the SMILES, hydrogens last, ±0.4 kJ/mol)

### C#CCOC(=O)COC(C)=O

conformer: shape | relative energy (kJ/mol)
1: C2-C3-O4-C5 -82°; C3-O4-C5-O6 -2°; O4-C5-C7-O8 171°; C5-C7-O8-C9 -71°; C7-O8-C9-C10 175° | 0.00
2: C2-C3-O4-C5 -179°; C3-O4-C5-O6 1°; O4-C5-C7-O8 173°; C5-C7-O8-C9 -72°; C7-O8-C9-C10 176° | 0.24
3: C2-C3-O4-C5 -180°; C3-O4-C5-O6 4°; O4-C5-C7-O8 15°; C5-C7-O8-C9 68°; C7-O8-C9-C10 -176° | 2.48
4: C2-C3-O4-C5 -83°; C3-O4-C5-O6 0°; O4-C5-C7-O8 11°; C5-C7-O8-C9 71°; C7-O8-C9-C10 -178° | 3.72
5: C2-C3-O4-C5 -84°; C3-O4-C5-O6 -4°; O4-C5-C7-O8 -15°; C5-C7-O8-C9 -70°; C7-O8-C9-C10 177° | 5.28

### C#CCOC(=O)CO[N+](=O)[O-]

1: C2-C3-O4-C5 -81°; C3-O4-C5-O6 -3°; O4-C5-C7-O8 174°; C5-C7-O8-N9 -70°; C7-O8-N9-O10 -6° | 0.00
2: C2-C3-O4-C5 -179°; C3-O4-C5-O6 0°; O4-C5-C7-O8 175°; C5-C7-O8-N9 -70°; C7-O8-N9-O10 -6° | 0.22
3: C2-C3-O4-C5 83°; C3-O4-C5-O6 3°; O4-C5-C7-O8 -176°; C5-C7-O8-N9 -72°; C7-O8-N9-O10 -8° | 1.04
4: C2-C3-O4-C5 82°; C3-O4-C5-O6 0°; O4-C5-C7-O8 -12°; C5-C7-O8-N9 -69°; C7-O8-N9-O10 177° | 1.79
5: C2-C3-O4-C5 179°; C3-O4-C5-O6 -3°; O4-C5-C7-O8 -14°; C5-C7-O8-N9 -68°; C7-O8-N9-O10 -3° | 2.00

### C#CCOC(=O)C[N+](=O)[O-]

1: C2-C3-O4-C5 -180°; C3-O4-C5-O6 0°; O4-C5-C7-N8 180°; C5-C7-N8-O9 -89° | 0.00
2: C2-C3-O4-C5 80°; C3-O4-C5-O6 3°; O4-C5-C7-N8 -174°; C5-C7-N8-O9 -95° | 0.05
3: C2-C3-O4-C5 -80°; C3-O4-C5-O6 -1°; O4-C5-C7-N8 17°; C5-C7-N8-O9 -101° | 0.60
4: C2-C3-O4-C5 80°; C3-O4-C5-O6 -1°; O4-C5-C7-N8 -35°; C5-C7-N8-O9 -63° | 0.72
5: C2-C3-O4-C5 178°; C3-O4-C5-O6 -3°; O4-C5-C7-N8 -44°; C5-C7-N8-O9 126° | 2.00

### C#CCOC(=O)Cc1ccc(C(F)(F)F)cc1

1: C2-C3-O4-C5 -180°; C3-O4-C5-O6 -2°; O4-C5-C7-C8 -85°; C5-C7-C8-C9 -83°; C10-C11-C12-F13 152° | 0.00
2: C2-C3-O4-C5 -179°; C3-O4-C5-O6 -2°; O4-C5-C7-C8 -83°; C5-C7-C8-C9 -87°; C10-C11-C12-F13 40° | 0.00
3: C2-C3-O4-C5 -80°; C3-O4-C5-O6 -6°; O4-C5-C7-C8 -85°; C5-C7-C8-C9 -66°; C10-C11-C12-F13 72° | 0.01
4: C2-C3-O4-C5 -179°; C3-O4-C5-O6 2°; O4-C5-C7-C8 84°; C5-C7-C8-C9 82°; C10-C11-C12-F13 -43° | 0.04
5: C2-C3-O4-C5 -179°; C3-O4-C5-O6 -2°; O4-C5-C7-C8 -82°; C5-C7-C8-C9 95°; C10-C11-C12-F13 -81° | 0.10

### C=C(C)CC(=O)OCC

1: C1-C2-C4-C5 -107°; C2-C4-C5-O6 -78°; C4-C5-O7-C8 -175°; C5-O7-C8-C9 83° | 0.00
2: C1-C2-C4-C5 -113°; C2-C4-C5-O6 -2°; C4-C5-O7-C8 -179°; C5-O7-C8-C9 178° | 0.04
3: C1-C2-C4-C5 -111°; C2-C4-C5-O6 -80°; C4-C5-O7-C8 -177°; C5-O7-C8-C9 179° | 0.06
4: C1-C2-C4-C5 -113°; C2-C4-C5-O6 -90°; C4-C5-O7-C8 -175°; C5-O7-C8-C9 80° | 0.22
5: C1-C2-C4-C5 -113°; C2-C4-C5-O6 3°; C4-C5-O7-C8 -179°; C5-O7-C8-C9 -83° | 0.29

### C=C(C)CC(=O)OCCCO

1: C1-C2-C4-C5 -106°; C2-C4-C5-O6 -175°; C4-C5-O7-C8 171°; C5-O7-C8-C9 -85°; O7-C8-C9-C10 -59° | 0.00
2: C1-C2-C4-C5 -100°; C2-C4-C5-O6 -90°; C4-C5-O7-C8 -166°; C5-O7-C8-C9 168°; O7-C8-C9-C10 -48° | 0.87
3: C1-C2-C4-C5 114°; C2-C4-C5-O6 -10°; C4-C5-O7-C8 174°; C5-O7-C8-C9 -84°; O7-C8-C9-C10 -63° | 0.94
4: C1-C2-C4-C5 115°; C2-C4-C5-O6 -8°; C4-C5-O7-C8 179°; C5-O7-C8-C9 81°; O7-C8-C9-C10 -179° | 2.44
5: C1-C2-C4-C5 115°; C2-C4-C5-O6 -10°; C4-C5-O7-C8 178°; C5-O7-C8-C9 178°; O7-C8-C9-C10 -66° | 3.35